## Tautomers (calculated, isolated molecules, 298.15 K, ±1.5 to 3 kJ/mol)

tautomer A: tautomer B | ΔH (A to B) (kJ/mol) | ΔG (A to B) (kJ/mol)
- C=CCOC=CC(=N)O: C=CCOC=CC(N)=O | -46.5 | -49.3
- CC(C)(C)c1cccc(=O)[nH]1: CC(C)(C)c1cccc(O)n1 | -4.5 | -3.8
- CC(C)C=C(O)C=CCC(C)C: CC(C)CC=CC(=O)CC(C)C | -42.0 | -40.7
- CC(C)C=CC=C(O)CC(C)C: CC(C)CC=CC(=O)CC(C)C | -32.1 | -31.4
- CC(C)C=CCC(O)=CC(C)C: CC(C)CC=CC(=O)CC(C)C | -50.3 | -50.0
- CC(C)C=CCC(=O)CC(C)C: CC(C)CC=CC(=O)CC(C)C | -6.4 | -6.4
- CCCN=C(O)OCBr: CCCNC(=O)OCBr | -74.8 | -74.8
- N=c1cc(O)cco1: Nc1cc(=O)cco1 | -34.7 | -35.2
- N=C1CC(=O)C=CO1: Nc1cc(=O)cco1 | -26.6 | -25.6
- CC1CCC(C#N)CC1=C(O)Nc1ccccn1: CC1CCC(C#N)CC1C(=O)Nc1ccccn1 | -95.0 | -93.8
- CC1CCC(C#N)CC1C(=O)N=c1cccc[nH]1: CC1CCC(C#N)CC1C(=O)Nc1ccccn1 | -34.3 | -35.6
- CC1CCC(C#N)CC1=C(O)N=c1cccc[nH]1: CC1CCC(C#N)CC1C(=O)Nc1ccccn1 | -137.3 | -139.5
- CC1CCC(C#N)CC1C(O)=Nc1ccccn1: CC1CCC(C#N)CC1C(=O)Nc1ccccn1 | -29.1 | -30.7